**Enthalpies of isomers, computed (gas phase, 298.15 K)**

C5H6N2O3 (±0.8 kJ/mol)

isomer: enthalpy above the lowest of these (kJ/mol)
Nc1ccoc1O/C=N/O: 2
Nc1ccoc1O/C=N\O: 0

C9H16N2 (±2 kJ/mol)

CN(C)[C@H]1C=C[C@H](CN)C=C1: 151
C=CC[C@@](N)(C#N)C(C)(C)C: 68
CN(C)[C@@H]1CCCC[C@H]1C#N: 56
CN(C)[C@H]1CC[C@@H](C#N)CC1: 53
CN(C)[C@@H]1CCC[C@@H](C#N)C1: 51
N#CC[C@H]1CC[C@H](CN)CC1: 0

C9H10O3 (±2 kJ/mol)

CC#CCC(=O)C(=O)C[C@@H]1CO1: 386
C#CCCC(=O)O[C@@H](C=C)C=O: 314
C#CCC(=O)/C=C/CC(=O)OC: 288
C#CCCC(=O)OC(=O)CC=C: 258
C#C[C@@H]1CC[C@@H](OC(C)=O)C1=O: 219
O=C1[C@@H](O)CC[C@@H]1c1ccco1: 145
O=C(O)[C@@H]1CC[C@H]1c1ccco1: 140
Cc1ccc(COC(=O)O)cc1: 0

C13H18N2O3 (±1.2 kJ/mol)

NCc1cccc([C@@H](C[C@H]2CCOC2)C(=O)O)n1: 1
NCc1cccc([C@@H](C[C@@H]2CCOC2)C(=O)O)n1: 0

C9H12O (±0.8 kJ/mol)

C#CCC/C(O)=C\C(=C)C: 12
C#CCC/C(O)=C/C(=C)C: 0

C7H11Cl (±1.5 kJ/mol)

CC(C)(C)CC#CCl: 85
CCCC=C=CCCl: 70
CC(C)(C)C#CCCl: 63
CC(C)C#CCCCl: 59
Cl/C=C\CC1CCC1: 47
ClC/C=C/C1CCC1: 45
C=CCC/C=C/CCl: 30
C=CC/C=C/CCCl: 28
C=C(C)C/C=C/CCl: 15
C=C(/C=C/Cl)C(C)C: 8
C=C(/C=C/CCl)CC: 5
C=C(C)/C=C(/C)CCl: 0

C11H19NO5 (±1.1 kJ/mol)

COC(=O)[C@@H]1C[C@H](C(=O)O)[C@@H]1C(C)(C)CNO: 36
COC(=O)[C@@H]1C[C@@H](C(=O)O)[C@@H]1C(C)(C)CNO: 9
COC(=O)[C@@H]1C[C@@H](C(=O)O)[C@H]1C(C)(C)CNO: 6
COC(=O)[C@@H]1C[C@H](C(=O)O)[C@H]1C(C)(C)CNO: 0

C7H14N2O3S (±1 kJ/mol)

CO[C@@H]1C[C@H](C(=O)O)S[C@H](CN)N1: 1
CO[C@@H]1C[C@@H](C(=O)O)S[C@@H](CN)N1: 1
CO[C@@H]1C[C@@H](C(=O)O)S[C@H](CN)N1: 0